Computed effects of one substituent (gas phase, 298.15 K, from a machine-learned potential, ±0.5 kcal/mol)

**Bond dissociation enthalpy**

| substituent | molecule | product | bond dissociation enthalpy (kcal/mol) |
| --- | --- | --- | --- |
| H | C=CCNS(C)(=O)=O | [CH2]C=C + CS([NH])(=O)=O | 73.0 |
| ethyl | C=CCNS(=O)(=O)CCC | [CH2]C=C + CCCS([NH])(=O)=O | 73.2 |
| isopropyl | C=CCNS(=O)(=O)CC(C)C | [CH2]C=C + CC(C)CS([NH])(=O)=O | 73.3 |
| tert-butyl | C=CCNS(=O)(=O)CC(C)(C)C | [CH2]C=C + CC(C)(C)CS([NH])(=O)=O | 73.3 |
| hydroxymethyl | C=CCNS(=O)(=O)CCO | [CH2]C=C + [NH]S(=O)(=O)CCO | 73.3 |
| methyl | C=CCNS(=O)(=O)CC | [CH2]C=C + CCS([NH])(=O)=O | 73.5 |
| amino | C=CCNS(=O)(=O)CN | [CH2]C=C + [NH]S(=O)(=O)CN | 73.5 |
| aminomethyl | C=CCNS(=O)(=O)CCN | [CH2]C=C + [NH]S(=O)(=O)CCN | 73.6 |
| cyclopropyl | C=CCNS(=O)(=O)CC1CC1 | [CH2]C=C + [NH]S(=O)(=O)CC1CC1 | 73.7 |
| vinyl | C=CCNS(=O)(=O)CC=C | [CH2]C=C + C=CCS([NH])(=O)=O | 74.5 |
| dimethylamino | C=CCNS(=O)(=O)CN(C)C | [CH2]C=C + CN(C)CS([NH])(=O)=O | 74.8 |
| phenyl | C=CCNS(=O)(=O)Cc1ccccc1 | [CH2]C=C + [NH]S(=O)(=O)Cc1ccccc1 | 75.2 |
| mercapto | C=CCNS(=O)(=O)CS | [CH2]C=C + [NH]S(=O)(=O)CS | 75.4 |
| ethynyl | C#CCS(=O)(=O)NCC=C | C#CCS([NH])(=O)=O + [CH2]C=C | 75.6 |
| methoxy | C=CCNS(=O)(=O)COC | [CH2]C=C + COCS([NH])(=O)=O | 75.6 |
| formyl | C=CCNS(=O)(=O)CC=O | [CH2]C=C + [NH]S(=O)(=O)CC=O | 75.7 |
| hydroxy | C=CCNS(=O)(=O)CO | [CH2]C=C + [NH]S(=O)(=O)CO | 75.7 |
| benzyl | C=CCNS(=O)(=O)CCc1ccccc1 | [CH2]C=C + [NH]S(=O)(=O)CCc1ccccc1 | 76.0 |
| trifluoromethyl | C=CCNS(=O)(=O)CC(F)(F)F | [CH2]C=C + [NH]S(=O)(=O)CC(F)(F)F | 76.0 |
| bromo | C=CCNS(=O)(=O)CBr | [CH2]C=C + [NH]S(=O)(=O)CBr | 76.2 |
| acetamido | C=CCNS(=O)(=O)CNC(C)=O | [CH2]C=C + CC(=O)NCS([NH])(=O)=O | 76.3 |
| chloro | C=CCNS(=O)(=O)CCl | [CH2]C=C + [NH]S(=O)(=O)CCl | 76.4 |
| acetoxy | C=CCNS(=O)(=O)COC(C)=O | [CH2]C=C + CC(=O)OCS([NH])(=O)=O | 76.7 |
| acetyl | C=CCNS(=O)(=O)CC(C)=O | [CH2]C=C + CC(=O)CS([NH])(=O)=O | 77.1 |
| methylthio | C=CCNS(=O)(=O)CSC | [CH2]C=C + CSCS([NH])(=O)=O | 77.1 |
| fluoro | C=CCNS(=O)(=O)CF | [CH2]C=C + [NH]S(=O)(=O)CF | 77.1 |
| methoxycarbonyl | C=CCNS(=O)(=O)CC(=O)OC | [CH2]C=C + COC(=O)CS([NH])(=O)=O | 77.2 |
| carbamoyl | C=CCNS(=O)(=O)CC(N)=O | [CH2]C=C + [NH]S(=O)(=O)CC(N)=O | 77.2 |
| cyano | C=CCNS(=O)(=O)CC#N | [CH2]C=C + N#CCS([NH])(=O)=O | 77.3 |
| carboxy | C=CCNS(=O)(=O)CC(=O)O | [CH2]C=C + [NH]S(=O)(=O)CC(=O)O | 77.6 |
| methylsulfonyl | C=CCNS(=O)(=O)CS(C)(=O)=O | [CH2]C=C + CS(=O)(=O)CS([NH])(=O)=O | 77.9 |
| nitro | C=CCNS(=O)(=O)C[N+](=O)[O-] | [CH2]C=C + [NH]S(=O)(=O)C[N+](=O)[O-] | 79.2 |

| substituent | molecule | product | bond dissociation enthalpy (kcal/mol) |
| --- | --- | --- | --- |
| 4-methylphenyl | COC(O)(Cc1ccc(C)cc1)OC | [CH3] + COC([O])(O)Cc1ccc(C)cc1 | 86.8 |
| tert-butyl | COC(O)(CC(C)(C)C)OC | [CH3] + COC([O])(O)CC(C)(C)C | 87.0 |
| fluoromethyl | COC(O)(CCF)OC | [CH3] + COC([O])(O)CCF | 87.0 |
| vinyl | C=CCC(O)(OC)OC | C=CCC([O])(O)OC + [CH3] | 87.5 |
| 2-thienyl | COC(O)(Cc1cccs1)OC | [CH3] + COC([O])(O)Cc1cccs1 | 87.6 |
| methylsulfonyl | COC(O)(CS(C)(=O)=O)OC | [CH3] + COC([O])(O)CS(C)(=O)=O | 88.3 |
| H | COC(C)(O)OC | [CH3] + COC(C)([O])O | 88.5 |
| methoxycarbonyl | COC(=O)CC(O)(OC)OC | COC(=O)CC([O])(O)OC + [CH3] | 89.8 |

**Deprotonation enthalpy**

| substituent | molecule | product | deprotonation enthalpy (kcal/mol) |
| --- | --- | --- | --- |
| carboxy | CCC(NC(=O)c1ccccc1)C(=O)O | CCC([N-]C(=O)c1ccccc1)C(=O)O | 333.2 |
| methylsulfonyl | CCC(NC(=O)c1ccccc1)S(C)(=O)=O | CCC([N-]C(=O)c1ccccc1)S(C)(=O)=O | 337.5 |
| nitro | CCC(NC(=O)c1ccccc1)[N+](=O)[O-] | CCC([N-]C(=O)c1ccccc1)[N+](=O)[O-] | 338.3 |
| cyano | CCC(C#N)NC(=O)c1ccccc1 | CCC(C#N)[N-]C(=O)c1ccccc1 | 338.5 |
| carbamoyl | CCC(NC(=O)c1ccccc1)C(N)=O | CCC([N-]C(=O)c1ccccc1)C(N)=O | 340.4 |
| chloro | CCC(Cl)NC(=O)c1ccccc1 | CCC(Cl)[N-]C(=O)c1ccccc1 | 341.3 |
| trifluoromethyl | CCC(NC(=O)c1ccccc1)C(F)(F)F | CCC([N-]C(=O)c1ccccc1)C(F)(F)F | 342.0 |
| acetamido | CCC(NC(C)=O)NC(=O)c1ccccc1 | CCC([N-]C(=O)c1ccccc1)NC(C)=O | 342.2 |
| hydroxymethyl | CCC(CO)NC(=O)c1ccccc1 | CCC(CO)[N-]C(=O)c1ccccc1 | 342.4 |
| mercapto | CCC(S)NC(=O)c1ccccc1 | CCC(S)[N-]C(=O)c1ccccc1 | 344.1 |
| formyl | CCC(C=O)NC(=O)c1ccccc1 | CCC(C=O)[N-]C(=O)c1ccccc1 | 344.5 |
| acetyl | CCC(NC(=O)c1ccccc1)C(C)=O | CCC([N-]C(=O)c1ccccc1)C(C)=O | 345.1 |
| fluoro | CCC(F)NC(=O)c1ccccc1 | CCC(F)[N-]C(=O)c1ccccc1 | 345.1 |
| hydroxy | CCC(O)NC(=O)c1ccccc1 | CCC(O)[N-]C(=O)c1ccccc1 | 345.3 |
| methylthio | CCC(NC(=O)c1ccccc1)SC | CCC([N-]C(=O)c1ccccc1)SC | 345.6 |
| acetoxy | CCC(NC(=O)c1ccccc1)OC(C)=O | CCC([N-]C(=O)c1ccccc1)OC(C)=O | 345.8 |
| ethynyl | C#CC(CC)NC(=O)c1ccccc1 | C#CC(CC)[N-]C(=O)c1ccccc1 | 347.5 |
| phenyl | CCC(NC(=O)c1ccccc1)c1ccccc1 | CCC([N-]C(=O)c1ccccc1)c1ccccc1 | 347.6 |
| amino | CCC(N)NC(=O)c1ccccc1 | CCC(N)[N-]C(=O)c1ccccc1 | 347.7 |
| methoxy | CCC(NC(=O)c1ccccc1)OC | CCC([N-]C(=O)c1ccccc1)OC | 348.5 |
| methoxycarbonyl | CCC(NC(=O)c1ccccc1)C(=O)OC | CCC([N-]C(=O)c1ccccc1)C(=O)OC | 348.7 |
| dimethylamino | CCC(NC(=O)c1ccccc1)N(C)C | CCC([N-]C(=O)c1ccccc1)N(C)C | 349.2 |
| vinyl | C=CC(CC)NC(=O)c1ccccc1 | C=CC(CC)[N-]C(=O)c1ccccc1 | 349.5 |
| aminomethyl | CCC(CN)NC(=O)c1ccccc1 | CCC(CN)[N-]C(=O)c1ccccc1 | 349.7 |
| tert-butyl | CCC(NC(=O)c1ccccc1)C(C)(C)C | CCC([N-]C(=O)c1ccccc1)C(C)(C)C | 350.0 |
| ethyl | CCC(CC)NC(=O)c1ccccc1 | CCC(CC)[N-]C(=O)c1ccccc1 | 350.2 |
| cyclopropyl | CCC(NC(=O)c1ccccc1)C1CC1 | CCC([N-]C(=O)c1ccccc1)C1CC1 | 350.3 |
| isopropyl | CCC(NC(=O)c1ccccc1)C(C)C | CCC([N-]C(=O)c1ccccc1)C(C)C | 350.4 |
| methyl | CCC(C)NC(=O)c1ccccc1 | CCC(C)[N-]C(=O)c1ccccc1 | 351.1 |
| H | CCCNC(=O)c1ccccc1 | CCC[N-]C(=O)c1ccccc1 | 352.4 |